A distorted molecule: computed positions (bohr) and forces (hartree/bohr, ±0.00018); atoms in the order of the SMILES, hydrogens last

CC(=O)C[C@H]1CC[C@H](C(C)=O)CC1

Energy above the relaxed shape: 0.0750 hartree

Positions:
C1 2.798 -3.400 -7.864
C2 1.945 -3.413 -4.958
O3 2.464 -4.964 -3.617
C4 0.101 -1.368 -4.353
C5 -0.635 -1.016 -1.591
C6 1.731 0.043 -0.169
C7 1.262 0.183 2.734
C8 -1.243 1.971 2.971
C9 -1.725 2.224 5.903
C10 0.262 3.306 7.549
O11 -3.814 1.705 6.924
C12 -3.375 0.853 1.686
C13 -2.854 0.608 -1.167
H14 4.238 -1.783 -8.072
H15 3.963 -5.164 -8.180
H16 1.293 -3.282 -8.948
H17 -1.714 -1.756 -5.398
H18 0.768 0.299 -5.185
H19 -0.792 -2.947 -0.753
H20 3.335 -1.225 -0.340
H21 2.142 1.818 -1.039
H22 2.789 1.061 3.663
H23 0.917 -1.597 3.469
H24 -0.822 3.791 2.286
H25 -0.415 3.916 9.301
H26 1.745 1.753 8.060
H27 1.460 4.773 6.495
H28 -5.089 2.109 1.914
H29 -3.855 -1.171 2.325
H30 -2.517 2.471 -1.888
H31 -4.453 -0.092 -2.118

Forces:
C1 0.1142 -0.0060 0.0852
C2 -0.0470 0.1078 -0.1422
O3 0.0528 -0.1304 0.1161
C4 -0.0446 -0.0074 0.0051
C5 0.0588 -0.0294 0.0086
C6 -0.0130 -0.0261 0.0202
C7 -0.0422 0.0667 -0.0563
C8 0.0450 -0.0443 0.0794
C9 -0.0637 -0.0008 0.0070
C10 0.0746 -0.0195 -0.0288
O11 0.0496 0.0051 -0.0336
C12 -0.0587 -0.0268 -0.0283
C13 0.0028 0.0093 0.0265
H14 -0.0283 -0.0190 -0.0030
H15 -0.0191 0.0179 0.0015
H16 -0.0691 0.0101 -0.0579
H17 0.0176 -0.0025 0.0025
H18 0.0101 0.0317 -0.0102
H19 -0.0121 0.0108 -0.0072
H20 0.0025 -0.0015 -0.0125
H21 0.0084 0.0176 0.0017
H22 0.0193 0.0089 0.0116
H23 -0.0091 -0.0354 0.0153
H24 0.0094 0.0245 -0.0100
H25 -0.0150 0.0146 0.0211
H26 -0.0254 0.0228 -0.0118
H27 -0.0197 -0.0166 0.0174
H28 0.0150 -0.0185 0.0024
H29 0.0060 0.0337 0.0008
H30 0.0047 0.0138 -0.0086
H31 -0.0238 -0.0110 -0.0119